## Enthalpies of isomers of C11H20N2O3S4 (computed, isolated molecules, 298.15 K, ±1.3 kJ/mol)

isomer: ΔH relative to the lowest isomer listed (kJ/mol)
CS[C@@H]1C[C@@H](S[C@@]2(S(C)(=O)=O)CO2)[C@H]2NCNC[C@@H]2S1: 0.0
CS[C@@H]1C[C@@H](S[C@@]2(S(C)(=O)=O)CO2)[C@@H]2NCNC[C@@H]2S1: 5.1
CS[C@@H]1C[C@@H](S[C@@]2(S(C)(=O)=O)CO2)[C@@H]2NCNC[C@H]2S1: 13.9
CS[C@@H]1C[C@@H](S[C@@]2(S(C)(=O)=O)CO2)[C@H]2NCNC[C@H]2S1: 17.1